## Conformers, computed (isolated molecules, atoms numbered as in the SMILES, hydrogens last, from a machine-learned potential, ±0.004 eV)

### CC(C)(C)/C=N\Cc1ccccc1

{"conformer": "1", "shape": "C1-C2-C5-N6 173°; C5-N6-C7-C8 -107°; N6-C7-C8-C9 -21°", "delta_e_ev": 0.000}
{"conformer": "2", "shape": "C1-C2-C5-N6 -172°; C5-N6-C7-C8 -143°; N6-C7-C8-C9 152°", "delta_e_ev": 0.007}
{"conformer": "3", "shape": "C1-C2-C5-N6 -30°; C5-N6-C7-C8 -79°; N6-C7-C8-C9 -35°", "delta_e_ev": 0.034}

### O/C(=C/C(F)F)CBr

{"conformer": "1", "shape": "H9-O1-C2-C3 5°; C2-C3-C4-F5 132°; O1-C2-C7-Br8 80°", "delta_e_ev": 0.000}
{"conformer": "2", "shape": "H9-O1-C2-C3 158°; C2-C3-C4-F5 -137°; O1-C2-C7-Br8 54°", "delta_e_ev": 0.037}